Electron affinities of radicals (computed, gas phase, 298.15 K, from a machine-learned potential, ±0.02 eV):

{"radical": "COC(=O)CC(C)[NH]", "anion": "COC(=O)CC(C)[NH-]", "electron_affinity_ev": 1.080}
{"radical": "COC(=O)[CH]C(C)N", "anion": "COC(=O)[CH-]C(C)N", "electron_affinity_ev": 1.789}
{"radical": "C[CH]C(=O)SC", "anion": "C[CH-]C(=O)SC", "electron_affinity_ev": 1.845}
{"radical": "[O]Cc1c[nH]c(F)n1", "anion": "[O-]Cc1c[nH]c(F)n1", "electron_affinity_ev": 2.047}
{"radical": "CC(=O)[CH]SCC=O", "anion": "CC(=O)[CH-]SCC=O", "electron_affinity_ev": 2.256}
{"radical": "CC(=O)CS[CH]C=O", "anion": "CC(=O)CS[CH-]C=O", "electron_affinity_ev": 2.292}
{"radical": "[CH2]C(=O)CSCC=O", "anion": "[CH2-]C(=O)CSCC=O", "electron_affinity_ev": 2.465}
{"radical": "COc1cc([S])on1", "anion": "COc1cc([S-])on1", "electron_affinity_ev": 2.854}
{"radical": "OCC1=C[N]C(F)=N1", "anion": "OCc1c[n-]c(F)n1", "electron_affinity_ev": 2.934}